Calculated isomers of C6H8ClNO2 (gas phase, 298.15 K, from a machine-learned potential, ±1.9 kJ/mol):

isomer: relative enthalpy (kJ/mol)
CC(=O)N1C[C@@H](Cl)CC1=O: 0.0
CC(=O)CCC(=O)/N=C/Cl: 110.6
C=CO[C@@H](/C=C/Cl)C(N)=O: 185.0
OCCc1cc(CCl)no1: 229.0
C=C/C=N/OC(=O)CCCl: 269.9